**Geometry and vibrations, calculated (gas phase, Å, at the energy minimum)**

**NC[C@@]1(Cc2nc(O)ns2)C[C@@H](CO)CN[C@@H](OC(F)F)C1, C12H20F2N4O3S**

42
C12H20F2N4O3S
H 2.6150 0.5790 -1.1306
O 1.8375 0.3540 -4.4451
N -2.7655 -2.3068 3.0435
H 1.3616 1.2783 0.8968
H -4.9973 -0.2193 2.9089
C 1.5223 -0.8336 0.7760
H 0.1586 -0.5164 -2.5494
H -0.9361 1.5808 -1.8402
F 2.6258 -1.8836 3.1588
C 3.3857 -1.4880 2.1044
N -3.1736 -0.5736 1.5499
H 0.3482 0.4037 2.0143
H 0.5558 2.1309 -1.1006
F 3.5394 -2.6108 1.3407
C -1.3380 1.7950 0.7203
S -1.5316 -2.4159 1.9577
H -2.1658 -0.2947 -0.9050
C 2.0194 -0.2348 -1.5630
H 4.3590 -1.1738 2.4667
H -0.7240 2.6977 0.7400
H 2.2902 -2.0463 -0.6163
N 1.6776 -1.2472 -0.5695
N -2.5712 2.0817 -0.0060
C -0.5079 0.6837 0.0461
C 0.6857 0.4238 0.9755
C 0.7720 0.3330 -2.2285
O -4.5952 -0.9693 3.3563
H 1.2157 -0.2758 -4.8136
C -0.0444 1.2371 -1.3114
H -1.5238 1.5118 1.7612
H 2.6346 -0.7053 -2.3273
C -3.5023 -1.2988 2.6601
H 1.1139 -1.6684 1.3425
H -3.3057 1.4743 0.3351
H 0.2647 1.5962 -3.8996
O 2.8090 -0.4917 1.4185
H 1.8455 1.9283 -3.1964
C 1.1554 1.1288 -3.4701
C -1.3910 -0.5630 -0.1852
H -0.7795 -1.3536 -0.6169
C -2.0730 -1.0794 1.0377
H -2.8663 3.0322 0.1636

Harmonic vibrations (cm^-1): 16, 30, 39, 55, 66, 88, 96, 121, 132, 154, 159, 168, 190, 211, 246, 254, 265, 281, 291, 296, 305, 313, 349, 390, 391, 428, 434, 450, 464, 494, 516, 552, 565, 584, 603, 616, 640, 700, 729, 746, 763, 773, 791, 822, 848, 858, 867, 882, 891, 915, 943, 971, 993, 1032, 1041, 1054, 1064, 1074, 1099, 1101, 1111, 1118, 1124, 1156, 1184, 1192, 1206, 1218, 1223, 1227, 1258, 1269, 1288, 1305, 1311, 1343, 1345, 1351, 1369, 1373, 1378, 1386, 1405, 1406, 1409, 1417, 1418, 1421, 1429, 1440, 1482, 1490, 1495, 1500, 1504, 1512, 1514, 1528, 1612, 1667, 2991, 2993, 3007, 3015, 3021, 3037, 3059, 3066, 3071, 3078, 3084, 3103, 3108, 3119, 3159, 3506, 3587, 3598, 3829, 3845
Zero-point energy: 902 kJ/mol
Entropy at 298.15 K (vibrations below 60 cm^-1 counted as 60): 639.6 J/(mol K)
Rotational constants (GHz): 0.290, 0.196, 0.135

**NC[C@@]1(Cl)C[C@@H](NO)[C@@H](B(O)O)CN1, C6H15BClN3O3**

29
C6H15BClN3O3
H -1.5405 1.4924 0.0194
H 3.3460 0.7553 0.2490
H -2.4015 0.3463 -2.9488
C 0.0848 0.4022 -0.8558
C 1.2179 0.7506 0.0917
O -2.5189 0.8495 -2.1406
C -0.1829 0.1548 1.9997
H 1.8733 0.2174 1.9175
H 0.1030 1.0720 -1.7130
C -1.2879 0.4487 -0.1985
H 0.7027 -1.9263 0.8636
H 2.3319 0.9241 -2.4890
H -0.1225 -0.4275 2.9185
N -2.2623 -0.1304 -1.1185
C 2.6043 0.5045 -0.5121
H -2.2617 -0.1515 1.6107
H 2.6748 -0.5693 -0.6954
H -3.1485 -0.2053 -0.6280
B -1.2128 -1.9286 0.8620
N 1.0995 0.0057 1.3003
H 2.8197 2.2031 -1.6029
H -2.1909 -3.5809 0.6439
O -2.3660 -2.6514 0.8088
H -0.3550 1.2013 2.2705
N 2.9355 1.2063 -1.7298
C -1.3133 -0.3597 1.1075
Cl 1.1252 2.5809 0.4328
H 0.2621 -0.6172 -1.2117
O -0.0160 -2.5670 0.7484

Harmonic vibrations (cm^-1): 57, 85, 96, 104, 116, 134, 170, 203, 236, 271, 284, 295, 326, 345, 353, 391, 400, 441, 448, 486, 502, 559, 586, 606, 664, 702, 774, 794, 830, 860, 873, 904, 920, 940, 962, 1006, 1032, 1040, 1057, 1067, 1108, 1137, 1151, 1160, 1176, 1192, 1214, 1244, 1271, 1294, 1307, 1317, 1351, 1366, 1380, 1391, 1408, 1417, 1427, 1457, 1482, 1490, 1496, 1504, 1519, 1671, 3009, 3015, 3035, 3038, 3044, 3088, 3091, 3120, 3473, 3513, 3528, 3602, 3643, 3836, 3848
Zero-point energy: 638 kJ/mol
Entropy at 298.15 K (vibrations below 60 cm^-1 counted as 60): 500.1 J/(mol K)
Rotational constants (GHz): 0.815, 0.447, 0.382